# Conformers, computed (gas phase, atoms numbered as in the SMILES, hydrogens last, ±0.1 kcal/mol)

## C=C[C@H](OC(=O)C[S@](C)=O)B(O)O

| conformer | shape | ΔE (kcal/mol) |
| --- | --- | --- |
| 1 | C1-C2-C3-O4 -122°; C2-C3-O4-C5 114°; C3-O4-C5-O6 -5°; O4-C5-C7-S8 -90°; C5-C7-S8-C9 169°; hydrogen bond O12-H···O10 1.87 Å | 0.00 |
| 2 | C1-C2-C3-O4 -135°; C2-C3-O4-C5 110°; C3-O4-C5-O6 -7°; O4-C5-C7-S8 -89°; C5-C7-S8-C9 169°; hydrogen bond O12-H···O10 1.91 Å | 1.32 |
| 3 | C1-C2-C3-O4 7°; C2-C3-O4-C5 172°; C3-O4-C5-O6 -4°; O4-C5-C7-S8 -86°; C5-C7-S8-C9 -77° | 2.30 |

## C=C[C@H](OC(=O)C[S@](C)=O)C(=O)OC

| conformer | shape | ΔE (kcal/mol) |
| --- | --- | --- |
| 1 | C1-C2-C3-O4 -130°; C2-C3-O4-C5 177°; C3-O4-C5-O6 -2°; O4-C5-C7-S8 -69°; C5-C7-S8-C9 -58° | 0.00 |
| 2 | C1-C2-C3-O4 1°; C2-C3-O4-C5 171°; C3-O4-C5-O6 -3°; O4-C5-C7-S8 -79°; C5-C7-S8-C9 -65° | 1.43 |
| 3 | C1-C2-C3-O4 -17°; C2-C3-O4-C5 143°; C3-O4-C5-O6 1°; O4-C5-C7-S8 88°; C5-C7-S8-C9 63° | 1.55 |
| 4 | C1-C2-C3-O4 -130°; C2-C3-O4-C5 178°; C3-O4-C5-O6 -3°; O4-C5-C7-S8 -80°; C5-C7-S8-C9 -67° | 1.89 |
| 5 | C1-C2-C3-O4 3°; C2-C3-O4-C5 170°; C3-O4-C5-O6 -7°; O4-C5-C7-S8 180°; C5-C7-S8-C9 -69° | 1.94 |

## C=C[C@H](OC(=O)C[S@@](C)=O)C(=O)OC

| conformer | shape | ΔE (kcal/mol) |
| --- | --- | --- |
| 1 | C1-C2-C3-O4 -128°; C2-C3-O4-C5 176°; C3-O4-C5-O6 -1°; O4-C5-C7-S8 -108°; C5-C7-S8-C9 67° | 0.00 |
| 2 | C1-C2-C3-O4 -131°; C2-C3-O4-C5 178°; C3-O4-C5-O6 0°; O4-C5-C7-S8 -76°; C5-C7-S8-C9 -44° | 1.43 |
| 3 | C1-C2-C3-O4 -127°; C2-C3-O4-C5 176°; C3-O4-C5-O6 -4°; O4-C5-C7-S8 179°; C5-C7-S8-C9 70° | 1.43 |
| 4 | C1-C2-C3-O4 -107°; C2-C3-O4-C5 -70°; C3-O4-C5-O6 3°; O4-C5-C7-S8 71°; C5-C7-S8-C9 59° | 1.73 |
| 5 | C1-C2-C3-O4 1°; C2-C3-O4-C5 171°; C3-O4-C5-O6 -4°; O4-C5-C7-S8 -111°; C5-C7-S8-C9 -65° | 1.81 |

## C=C[C@H](OC(=O)C[S@](C)=O)[C@@H]1CO1

| conformer | shape | ΔE (kcal/mol) |
| --- | --- | --- |
| 1 | C1-C2-C3-O4 -1°; C2-C3-O4-C5 92°; C3-O4-C5-O6 0°; O4-C5-C7-S8 101°; C5-C7-S8-C9 62° | 0.00 |
| 2 | C1-C2-C3-O4 -126°; C2-C3-O4-C5 127°; C3-O4-C5-O6 -6°; O4-C5-C7-S8 -63°; C5-C7-S8-C9 -56° | 0.39 |
| 3 | C1-C2-C3-O4 -116°; C2-C3-O4-C5 100°; C3-O4-C5-O6 -2°; O4-C5-C7-S8 -98°; C5-C7-S8-C9 172° | 0.95 |

## C=C[C@H](OC(=O)C[S@@](C)=O)[C@H]1CO1

| conformer | shape | ΔE (kcal/mol) |
| --- | --- | --- |
| 1 | C1-C2-C3-O4 2°; C2-C3-O4-C5 144°; C3-O4-C5-O6 -4°; O4-C5-C7-S8 -80°; C5-C7-S8-C9 -48° | 0.00 |
| 2 | C1-C2-C3-O4 -2°; C2-C3-O4-C5 154°; C3-O4-C5-O6 -8°; O4-C5-C7-S8 -97°; C5-C7-S8-C9 -73° | 1.15 |
| 3 | C1-C2-C3-O4 -129°; C2-C3-O4-C5 155°; C3-O4-C5-O6 -8°; O4-C5-C7-S8 -96°; C5-C7-S8-C9 -72° | 1.51 |
| 4 | C1-C2-C3-O4 -1°; C2-C3-O4-C5 154°; C3-O4-C5-O6 -6°; O4-C5-C7-S8 -51°; C5-C7-S8-C9 -166° | 2.74 |
| 5 | C1-C2-C3-O4 -128°; C2-C3-O4-C5 145°; C3-O4-C5-O6 -5°; O4-C5-C7-S8 101°; C5-C7-S8-C9 77° | 2.78 |

## C=C[C@H](OC(=O)C[S@@](C)=O)P(C)C

| conformer | shape | ΔE (kcal/mol) |
| --- | --- | --- |
| 1 | C1-C2-C3-O4 7°; C2-C3-O4-C5 133°; C3-O4-C5-O6 1°; O4-C5-C7-S8 -95°; C5-C7-S8-C9 -63° | 0.00 |
| 2 | C1-C2-C3-O4 -125°; C2-C3-O4-C5 92°; C3-O4-C5-O6 -2°; O4-C5-C7-S8 -98°; C5-C7-S8-C9 -69° | 1.80 |
| 3 | C1-C2-C3-O4 -130°; C2-C3-O4-C5 124°; C3-O4-C5-O6 1°; O4-C5-C7-S8 -102°; C5-C7-S8-C9 -67° | 1.98 |
| 4 | C1-C2-C3-O4 5°; C2-C3-O4-C5 133°; C3-O4-C5-O6 0°; O4-C5-C7-S8 -171°; C5-C7-S8-C9 66° | 2.70 |
| 5 | C1-C2-C3-O4 3°; C2-C3-O4-C5 133°; C3-O4-C5-O6 0°; O4-C5-C7-S8 -54°; C5-C7-S8-C9 90° | 2.75 |